**Computed bonds broken and formed (isolated molecules, 298.15 K, bond dissociation enthalpies in kJ/mol, from a machine-learned potential, ±3 kJ/mol)**

C#CCCC(O)Oc1ccccc1 + ClCl → C#CCCC(O)Oc1ccc(Cl)cc1 + Cl; broken C-H in C#CCCC(O)Oc1ccccc1 475, Cl-Cl in ClCl 242; formed C-Cl in C#CCCC(O)Oc1ccc(Cl)cc1 406, H-Cl in Cl 431; ΔH 717 - 837 = -120 kJ/mol